Acidities (computed, isolated molecules, 298.15 K, ±2 kJ/mol):

**OCCC1CCC1C1CO1**

ion formed,atom,deprotonation enthalpy (kJ/mol)
[O-]CCC1CCC1C1CO1,O,1557

**CC(C)(CN)Cc1ccccc1**

ion formed,atom,deprotonation enthalpy (kJ/mol)
CC(C)(C[NH-])Cc1ccccc1,N,1623